Computed bond dissociation enthalpies (isolated molecules, 298.15 K, machine-learned potential, ±2 kJ/mol)

CN(C)C1C=CC(C2CO2)C=C1

bond,radicals formed,bond dissociation enthalpy (kJ/mol)
C-N,methyl radical ([CH3]) + C[N]C1C=CC(C2CO2)C=C1,334
C-N,C[N]C + [CH]1C=CC(C2CO2)C=C1,230
C-C,CN(C)C1C=C[CH]C=C1 + [CH]1CO1,301
C-H,[CH2]N(C)C1C=CC(C2CO2)C=C1 + hydrogen atom ([H]),382
C-H,CN(C)[C]1C=CC(C2CO2)C=C1 + hydrogen atom ([H]),302
C-H,CN(C)C1[C]=CC(C2CO2)C=C1 + hydrogen atom ([H]),456
C-H,CN(C)C1C=[C]C(C2CO2)C=C1 + hydrogen atom ([H]),456
C-H,CN(C)C1C=C[C](C2CO2)C=C1 + hydrogen atom ([H]),308
C-H,CN(C)C1C=CC([C]2CO2)C=C1 + hydrogen atom ([H]),430
C-H,CN(C)C1C=CC(C2[CH]O2)C=C1 + hydrogen atom ([H]),434

COC(=O)C1C=CC(Oc2ccccc2)C=C1

bond,radicals formed,bond dissociation enthalpy (kJ/mol)
C-O,methyl radical ([CH3]) + [O]C(=O)C1C=CC(Oc2ccccc2)C=C1,368
C-O,methoxy radical (C[O]) + O=[C]C1C=CC(Oc2ccccc2)C=C1,418
C-C,CO[C]=O + [CH]1C=CC(Oc2ccccc2)C=C1,283
C-O,COC(=O)C1C=C[CH]C=C1 + phenoxy radical ([O]c1ccccc1),177
C-O,COC(=O)C1C=CC([O])C=C1 + phenyl radical ([c]1ccccc1),424
C-H,[CH2]OC(=O)C1C=CC(Oc2ccccc2)C=C1 + hydrogen atom ([H]),417
C-H,COC(=O)[C]1C=CC(Oc2ccccc2)C=C1 + hydrogen atom ([H]),296
C-H,COC(=O)C1[C]=CC(Oc2ccccc2)C=C1 + hydrogen atom ([H]),464
C-H,COC(=O)C1C=[C]C(Oc2ccccc2)C=C1 + hydrogen atom ([H]),463
C-H,COC(=O)C1C=C[C](Oc2ccccc2)C=C1 + hydrogen atom ([H]),308
C-H,COC(=O)C1C=CC(Oc2[c]cccc2)C=C1 + hydrogen atom ([H]),467
C-H,COC(=O)C1C=CC(Oc2c[c]ccc2)C=C1 + hydrogen atom ([H]),471
C-H,COC(=O)C1C=CC(Oc2cc[c]cc2)C=C1 + hydrogen atom ([H]),476

COC1C=CC(C#N)C=C1

bond,radicals formed,bond dissociation enthalpy (kJ/mol)
C-O,methyl radical ([CH3]) + N#CC1C=CC([O])C=C1,354
C-O,methoxy radical (C[O]) + N#CC1C=C[CH]C=C1,259
C-C,COC1C=C[CH]C=C1 + [C]#N,391
C-H,[CH2]OC1C=CC(C#N)C=C1 + hydrogen atom ([H]),404
C-H,CO[C]1C=CC(C#N)C=C1 + hydrogen atom ([H]),304
C-H,COC1[C]=CC(C#N)C=C1 + hydrogen atom ([H]),465
C-H,COC1C=[C]C(C#N)C=C1 + hydrogen atom ([H]),465
C-H,COC1C=C[C](C#N)C=C1 + hydrogen atom ([H]),293

COC1C=CC(c2ccc([N+](=O)[O-])cc2)C=C1

bond,radicals formed,bond dissociation enthalpy (kJ/mol)
C-O,methyl radical ([CH3]) + [O]C1C=CC(c2ccc([N+](=O)[O-])cc2)C=C1,353
C-O,methoxy radical (C[O]) + O=[N+]([O-])c1ccc(C2C=C[CH]C=C2)cc1,258
C-C,COC1C=C[CH]C=C1 + O=[N+]([O-])c1cc[c]cc1,333
C-H,[CH2]OC1C=CC(c2ccc([N+](=O)[O-])cc2)C=C1 + hydrogen atom ([H]),403
C-H,CO[C]1C=CC(c2ccc([N+](=O)[O-])cc2)C=C1 + hydrogen atom ([H]),303
C-H,COC1[C]=CC(c2ccc([N+](=O)[O-])cc2)C=C1 + hydrogen atom ([H]),461
C-H,COC1C=[C]C(c2ccc([N+](=O)[O-])cc2)C=C1 + hydrogen atom ([H]),461
C-H,COC1C=C[C](c2ccc([N+](=O)[O-])cc2)C=C1 + hydrogen atom ([H]),295
C-H,COC1C=CC(c2[c]cc([N+](=O)[O-])cc2)C=C1 + hydrogen atom ([H]),474
C-H,COC1C=CC(c2c[c]c([N+](=O)[O-])cc2)C=C1 + hydrogen atom ([H]),482
C-N,COC1C=CC(c2cc[c]cc2)C=C1 + O=[N+][O-],309

COC1C=CCC=C1

bond,radicals formed,bond dissociation enthalpy (kJ/mol)
C-O,methyl radical ([CH3]) + [O]C1C=CCC=C1,351
C-O,methoxy radical (C[O]) + [CH]1C=CCC=C1,258
C-H,[CH2]OC1C=CCC=C1 + hydrogen atom ([H]),402
C-H,CO[C]1C=CCC=C1 + hydrogen atom ([H]),306
C-H,COC1[C]=CCC=C1 + hydrogen atom ([H]),463
C-H,COC1C=[C]CC=C1 + hydrogen atom ([H]),458
C-H,COC1C=C[CH]C=C1 + hydrogen atom ([H]),319

COCC1C=CC(Cc2ccccc2)C=C1

bond,radicals formed,bond dissociation enthalpy (kJ/mol)
C-O,methyl radical ([CH3]) + [O]CC1C=CC(Cc2ccccc2)C=C1,350
C-O,methoxy radical (C[O]) + [CH2]C1C=CC(Cc2ccccc2)C=C1,366
C-C,[CH2]OC + [CH]1C=CC(Cc2ccccc2)C=C1,267
C-C,COCC1C=C[CH]C=C1 + benzyl radical ([CH2]c1ccccc1),230
C-C,[CH2]C1C=CC(COC)C=C1 + phenyl radical ([c]1ccccc1),442
C-H,[CH2]OCC1C=CC(Cc2ccccc2)C=C1 + hydrogen atom ([H]),403
C-H,CO[CH]C1C=CC(Cc2ccccc2)C=C1 + hydrogen atom ([H]),405
C-H,COC[C]1C=CC(Cc2ccccc2)C=C1 + hydrogen atom ([H]),324
C-H,COCC1[C]=CC(Cc2ccccc2)C=C1 + hydrogen atom ([H]),463
C-H,COCC1C=[C]C(Cc2ccccc2)C=C1 + hydrogen atom ([H]),459
C-H,COCC1C=C[C](Cc2ccccc2)C=C1 + hydrogen atom ([H]),321
C-H,COCC1C=CC([CH]c2ccccc2)C=C1 + hydrogen atom ([H]),382
C-H,COCC1C=CC(Cc2[c]cccc2)C=C1 + hydrogen atom ([H]),470
C-H,COCC1C=CC(Cc2c[c]ccc2)C=C1 + hydrogen atom ([H]),471
C-H,COCC1C=CC(Cc2cc[c]cc2)C=C1 + hydrogen atom ([H]),472

COCC1C=CC(S(C)(=O)=O)C=C1

bond,radicals formed,bond dissociation enthalpy (kJ/mol)
C-O,methyl radical ([CH3]) + CS(=O)(=O)C1C=CC(C[O])C=C1,353
C-O,methoxy radical (C[O]) + [CH2]C1C=CC(S(C)(=O)=O)C=C1,367
C-C,[CH2]OC + CS(=O)(=O)C1C=C[CH]C=C1,260
C-S,COCC1C=C[CH]C=C1 + C[S](=O)=O,212
C-S,COCC1C=CC([S](=O)=O)C=C1 + methyl radical ([CH3]),303
C-H,[CH2]OCC1C=CC(S(C)(=O)=O)C=C1 + hydrogen atom ([H]),404
C-H,CO[CH]C1C=CC(S(C)(=O)=O)C=C1 + hydrogen atom ([H]),401
C-H,COC[C]1C=CC(S(C)(=O)=O)C=C1 + hydrogen atom ([H]),316
C-H,COCC1[C]=CC(S(C)(=O)=O)C=C1 + hydrogen atom ([H]),462
C-H,COCC1C=[C]C(S(C)(=O)=O)C=C1 + hydrogen atom ([H]),469
C-H,COCC1C=C[C](S(C)(=O)=O)C=C1 + hydrogen atom ([H]),329
C-H,[CH2]S(=O)(=O)C1C=CC(COC)C=C1 + hydrogen atom ([H]),435

COCC1C=CC(SC)C=C1

bond,radicals formed,bond dissociation enthalpy (kJ/mol)
C-O,methyl radical ([CH3]) + CSC1C=CC(C[O])C=C1,350
C-O,methoxy radical (C[O]) + [CH2]C1C=CC(SC)C=C1,364
C-C,[CH2]OC + CSC1C=C[CH]C=C1,257
C-S,COCC1C=C[CH]C=C1 + C[S],214
C-S,COCC1C=CC([S])C=C1 + methyl radical ([CH3]),318
C-H,[CH2]OCC1C=CC(SC)C=C1 + hydrogen atom ([H]),404
C-H,CO[CH]C1C=CC(SC)C=C1 + hydrogen atom ([H]),402
C-H,COC[C]1C=CC(SC)C=C1 + hydrogen atom ([H]),313
C-H,COCC1[C]=CC(SC)C=C1 + hydrogen atom ([H]),460
C-H,COCC1C=[C]C(SC)C=C1 + hydrogen atom ([H]),465
C-H,COCC1C=C[C](SC)C=C1 + hydrogen atom ([H]),315
C-H,[CH2]SC1C=CC(COC)C=C1 + hydrogen atom ([H]),397